Isomers of C11H12F3NO (computed, isolated molecules, 298.15 K, from a machine-learned potential, ±0.011 eV):

isomer: ΔH relative to the lowest isomer listed (eV)
CN(C)c1cccc(/C=C\OC(F)(F)F)c1: 0.000
CN(C)c1cccc(/C=C/OC(F)(F)F)c1: 0.017